**Calculated enthalpies of homolysis (gas phase, 298.15 K, ±0.02 eV)**

CCC(Br)CC(=O)O

bond  radicals formed                             enthalpy of homolysis (eV)
O-H   CCC(Br)CC([O])=O + hydrogen atom ([H])      4.794
C-O   CCC(Br)C[C]=O + hydroxyl radical ([OH])     4.747
C-H   [CH2]CC(Br)CC(=O)O + hydrogen atom ([H])    4.435
C-H   CC[C](Br)CC(=O)O + hydrogen atom ([H])      4.258
C-H   C[CH]C(Br)CC(=O)O + hydrogen atom ([H])     4.171
C-H   CCC(Br)[CH]C(=O)O + hydrogen atom ([H])     4.058
C-C   [CH2]C(Br)CC + O=[C]O                       3.914
C-C   ethyl radical ([CH2]C) + O=C(O)C[CH]Br      3.886
C-C   methyl radical ([CH3]) + [CH2]C(Br)CC(=O)O  3.840
C-C   CC[CH]Br + [CH2]C(=O)O                      3.695
C-Br  CC[CH]CC(=O)O + bromine atom ([Br])         3.080

NCNC(=O)OCN

bond  radicals formed                         enthalpy of homolysis (eV)
N-H   NC[N]C(=O)OCN + hydrogen atom ([H])     4.701
N-H   [NH]COC(=O)NCN + hydrogen atom ([H])    4.461
N-H   [NH]CNC(=O)OCN + hydrogen atom ([H])    4.433
C-N   [NH]CN + NCO[C]=O                       4.367
C-O   NCN[C]=O + NC[O]                        4.280
C-H   N[CH]OC(=O)NCN + hydrogen atom ([H])    4.210
C-H   N[CH]NC(=O)OCN + hydrogen atom ([H])    4.091
C-N   [CH2]N + [NH]C(=O)OCN                   3.960
C-N   [CH2]OC(=O)NCN + amino radical ([NH2])  3.916
C-O   NCNC([O])=O + [CH2]N                    3.799
C-N   amino radical ([NH2]) + [CH2]NC(=O)OCN  3.535